Conformers, calculated (gas phase, atoms numbered as in the SMILES, hydrogens last, from a machine-learned potential, ±0.1 kcal/mol):

**O=C(O)[C@H](Nc1ccncc1)c1ccco1**

conformer	shape	relative energy (kcal/mol)
1	O1-C2-O3-H17 2°; O1-C2-C4-N5 16°; C2-C4-N5-C6 -179°; C4-N5-C6-C7 -12°; C2-C4-C12-C13 81°	0.00
2	O1-C2-O3-H17 175°; O1-C2-C4-N5 -11°; C2-C4-N5-C6 152°; C4-N5-C6-C7 -163°; C2-C4-C12-C13 109°; hydrogen bond N5-H···O1 2.12 Å	0.81
3	O1-C2-O3-H17 178°; O1-C2-C4-N5 -162°; C2-C4-N5-C6 87°; C4-N5-C6-C7 -25°; C2-C4-C12-C13 -17°	1.48
4	O1-C2-O3-H17 2°; O1-C2-C4-N5 37°; C2-C4-N5-C6 65°; C4-N5-C6-C7 19°; C2-C4-C12-C13 139°	1.90
5	O1-C2-O3-H17 0°; O1-C2-C4-N5 -146°; C2-C4-N5-C6 176°; C4-N5-C6-C7 -22°; C2-C4-C12-C13 -105°	2.16

**NC[C@H](Cc1ccccc1)Cc1cccs1**

conformer	shape	relative energy (kcal/mol)
1	H17-N1-C2-C3 -82°; N1-C2-C3-C4 59°; C2-C3-C4-C5 54°; C3-C4-C5-C6 64°; C2-C3-C11-C12 -60°	0.00
2	H17-N1-C2-C3 -81°; N1-C2-C3-C4 59°; C2-C3-C4-C5 58°; C3-C4-C5-C6 -111°; C2-C3-C11-C12 -177°	0.17
3	H17-N1-C2-C3 66°; N1-C2-C3-C4 -177°; C2-C3-C4-C5 170°; C3-C4-C5-C6 116°; C2-C3-C11-C12 56°	0.22
4	H17-N1-C2-C3 -171°; N1-C2-C3-C4 179°; C2-C3-C4-C5 170°; C3-C4-C5-C6 -61°; C2-C3-C11-C12 58°	0.39
5	H17-N1-C2-C3 -64°; N1-C2-C3-C4 -57°; C2-C3-C4-C5 -62°; C3-C4-C5-C6 -94°; C2-C3-C11-C12 -170°	0.60

**COc1ccc(C(=N)CN(C)C)cc1**

conformer	shape	relative energy (kcal/mol)
1	C1-O2-C3-C4 0°; C5-C6-C7-N8 170°; C6-C7-C9-N10 -168°; C7-C9-N10-C11 79°; hydrogen bond N8-H···N10 2.21 Å	0.00
2	C1-O2-C3-C4 -1°; C5-C6-C7-N8 -10°; C6-C7-C9-N10 -166°; C7-C9-N10-C11 78°; hydrogen bond N8-H···N10 2.21 Å	0.04
3	C1-O2-C3-C4 178°; C5-C6-C7-N8 -3°; C6-C7-C9-N10 -64°; C7-C9-N10-C11 175°	1.34
4	C1-O2-C3-C4 -179°; C5-C6-C7-N8 -174°; C6-C7-C9-N10 -69°; C7-C9-N10-C11 173°	1.47
5	C1-O2-C3-C4 179°; C5-C6-C7-N8 -26°; C6-C7-C9-N10 -50°; C7-C9-N10-C11 175°	2.03

**CO[C@]1(C(C)C)OC[C@](N(C)C)(S(N)(=O)=O)[C@H]1NO**

conformer	shape	relative energy (kcal/mol)
1	C1-O2-C3-C4 75°; O2-C3-C4-C5 45°; C8-C9-N10-C11 176°; C8-C9-S13-N14 -136°; C9-S13-N14-H38 85°; hydrogen bond N14-H···O2 2.11 Å; hydrogen bond N18-H···N10 2.07 Å	0.00
2	C1-O2-C3-C4 58°; O2-C3-C4-C5 180°; C8-C9-N10-C11 -162°; C8-C9-S13-N14 -57°; C9-S13-N14-H38 112°; hydrogen bond N18-H···N10 2.25 Å	3.89
3	C1-O2-C3-C4 68°; O2-C3-C4-C5 58°; C8-C9-N10-C11 -37°; C8-C9-S13-N14 96°; C9-S13-N14-H38 -130°	5.48
4	C1-O2-C3-C4 -61°; O2-C3-C4-C5 86°; C8-C9-N10-C11 -41°; C8-C9-S13-N14 -23°; C9-S13-N14-H38 78°; hydrogen bond N14-H···O2 1.90 Å; hydrogen bond O19-H···N10 2.17 Å	5.50
5	C1-O2-C3-C4 -61°; O2-C3-C4-C5 -171°; C8-C9-N10-C11 -169°; C8-C9-S13-N14 -44°; C9-S13-N14-H38 -121°	5.83

**CO[C@]1(C(C)C)OC[C@](N(C)C)(S(N)(=O)=O)[C@@H]1NO**

conformer	shape	relative energy (kcal/mol)
1	C1-O2-C3-C4 59°; O2-C3-C4-C5 -178°; C8-C9-N10-C11 -178°; C8-C9-S13-N14 82°; C9-S13-N14-H38 -129°; hydrogen bond O19-H···O16 2.04 Å	0.00
2	C1-O2-C3-C4 138°; O2-C3-C4-C5 -69°; C8-C9-N10-C11 170°; C8-C9-S13-N14 179°; C9-S13-N14-H38 -156°; hydrogen bond N18-H···O15 2.24 Å; hydrogen bond O19-H···O2 2.04 Å	0.08
3	C1-O2-C3-C4 60°; O2-C3-C4-C5 59°; C8-C9-N10-C11 150°; C8-C9-S13-N14 70°; C9-S13-N14-H38 -152°; hydrogen bond O19-H···O15 2.11 Å	0.76
4	C1-O2-C3-C4 98°; O2-C3-C4-C5 180°; C8-C9-N10-C11 -61°; C8-C9-S13-N14 175°; C9-S13-N14-H38 82°; hydrogen bond N18-H···O2 2.10 Å	1.64
5	C1-O2-C3-C4 69°; O2-C3-C4-C5 55°; C8-C9-N10-C11 -56°; C8-C9-S13-N14 -63°; C9-S13-N14-H38 -57°; hydrogen bond N14-H···O19 2.01 Å; hydrogen bond O19-H···O15 2.05 Å	3.04

**CO[C@]1(C(C)C)OC[C@@](N(C)C)(S(N)(=O)=O)[C@H]1NO**

conformer	shape	relative energy (kcal/mol)
1	C1-O2-C3-C4 -99°; O2-C3-C4-C5 64°; C8-C9-N10-C11 -172°; C8-C9-S13-N14 -174°; C9-S13-N14-H38 148°; hydrogen bond N14-H···O19 2.06 Å; hydrogen bond N18-H···O16 2.02 Å	0.00
2	C1-O2-C3-C4 62°; O2-C3-C4-C5 -176°; C8-C9-N10-C11 -56°; C8-C9-S13-N14 60°; C9-S13-N14-H38 -144°; hydrogen bond O19-H···O15 1.90 Å	0.76
3	C1-O2-C3-C4 163°; O2-C3-C4-C5 -78°; C8-C9-N10-C11 -170°; C8-C9-S13-N14 -52°; C9-S13-N14-H38 -117°; hydrogen bond N18-H···O15 2.22 Å	2.66
4	C1-O2-C3-C4 -62°; O2-C3-C4-C5 -55°; C8-C9-N10-C11 -64°; C8-C9-S13-N14 49°; C9-S13-N14-H38 -144°; hydrogen bond O19-H···O15 1.86 Å	3.68
5	C1-O2-C3-C4 71°; O2-C3-C4-C5 -93°; C8-C9-N10-C11 75°; C8-C9-S13-N14 61°; C9-S13-N14-H38 -142°; hydrogen bond N18-H···O15 2.13 Å	3.75